# Enthalpies of homolysis, calculated (isolated molecules, 298.15 K, ±0.6 kcal/mol)

## COC(=O)CC(=O)C=Cc1ccncc1

| bond | radicals formed | enthalpy of homolysis (kcal/mol) |
| --- | --- | --- |
| C-O | [CH3] + [O]C(=O)CC(=O)C=Cc1ccncc1 | 89.1 |
| C-O | C[O] + O=[C]CC(=O)C=Cc1ccncc1 | 100.8 |
| C-C | CO[C]=O + [CH2]C(=O)C=Cc1ccncc1 | 85.9 |
| C-C | [CH2]C(=O)OC + O=[C]C=Cc1ccncc1 | 78.7 |
| C-C | COC(=O)C[C]=O + [CH]=Cc1ccncc1 | 97.5 |
| C-C | [CH]=CC(=O)CC(=O)OC + [c]1ccncc1 | 116.3 |
| C-H | [CH2]OC(=O)CC(=O)C=Cc1ccncc1 + [H] | 100.1 |
| C-H | COC(=O)[CH]C(=O)C=Cc1ccncc1 + [H] | 92.3 |
| C-H | COC(=O)CC(=O)[C]=Cc1ccncc1 + [H] | 111.8 |
| C-H | COC(=O)CC(=O)C=[C]c1ccncc1 + [H] | 102.5 |
| C-H | COC(=O)CC(=O)C=Cc1[c]cncc1 + [H] | 113.4 |
| C-H | COC(=O)CC(=O)C=Cc1c[c]ncc1 + [H] | 107.6 |

## O=S(=O)(O)Oc1ncccc1Cc1ccccc1

| bond | radicals formed | enthalpy of homolysis (kcal/mol) |
| --- | --- | --- |
| O-S | O=[S](=O)Oc1ncccc1Cc1ccccc1 + [OH] | 97.3 |
| O-S | O=[S](=O)O + [O]c1ncccc1Cc1ccccc1 | 70.2 |
| C-O | [O]S(=O)(=O)O + [c]1ncccc1Cc1ccccc1 | 107.3 |
| C-C | O=S(=O)(O)Oc1[c]cccn1 + [CH2]c1ccccc1 | 96.3 |
| C-C | [CH2]c1cccnc1OS(=O)(=O)O + [c]1ccccc1 | 92.0 |
| O-H | [O]S(=O)(=O)Oc1ncccc1Cc1ccccc1 + [H] | 115.6 |
| C-H | O=S(=O)(O)Oc1n[c]ccc1Cc1ccccc1 + [H] | 111.1 |
| C-H | O=S(=O)(O)Oc1nc[c]cc1Cc1ccccc1 + [H] | 115.1 |
| C-H | O=S(=O)(O)Oc1ncc[c]c1Cc1ccccc1 + [H] | 113.3 |
| C-H | O=S(=O)(O)Oc1ncccc1[CH]c1ccccc1 + [H] | 84.2 |
| C-H | O=S(=O)(O)Oc1ncccc1Cc1[c]cccc1 + [H] | 112.5 |
| C-H | O=S(=O)(O)Oc1ncccc1Cc1c[c]ccc1 + [H] | 112.8 |
| C-H | O=S(=O)(O)Oc1ncccc1Cc1cc[c]cc1 + [H] | 113.1 |

## O=C(NC(CO)CO)c1ccccc1

| bond | radicals formed | enthalpy of homolysis (kcal/mol) |
| --- | --- | --- |
| C-N | O=[C]c1ccccc1 + [NH]C(CO)CO | 98.1 |
| C-N | [NH]C(=O)c1ccccc1 + OC[CH]CO | 98.6 |
| C-C | O=C(N[CH]CO)c1ccccc1 + [CH2]O | 82.3 |
| C-O | [CH2]C(CO)NC(=O)c1ccccc1 + [OH] | 97.1 |
| C-C | O=[C]NC(CO)CO + [c]1ccccc1 | 101.4 |
| N-H | O=C([N]C(CO)CO)c1ccccc1 + [H] | 107.4 |
| C-H | O=C(N[C](CO)CO)c1ccccc1 + [H] | 92.9 |
| C-H | O=C(NC([CH]O)CO)c1ccccc1 + [H] | 94.1 |
| O-H | [O]CC(CO)NC(=O)c1ccccc1 + [H] | 105.4 |
| C-H | O=C(NC(CO)CO)c1[c]cccc1 + [H] | 110.5 |
| C-H | O=C(NC(CO)CO)c1c[c]ccc1 + [H] | 113.0 |
| C-H | O=C(NC(CO)CO)c1cc[c]cc1 + [H] | 113.0 |

## Fc1ncc[nH]1

| bond | radicals formed | enthalpy of homolysis (kcal/mol) |
| --- | --- | --- |
| C-F | [F] + [c]1ncc[nH]1 | 129.4 |
| C-H | Fc1n[c]c[nH]1 + [H] | 118.4 |
| C-H | Fc1nc[c][nH]1 + [H] | 120.8 |
| N-H | FC1=NC=C[N]1 + [H] | 90.1 |

## ONc1cnc2[nH]ccc2c1

| bond | radicals formed | enthalpy of homolysis (kcal/mol) |
| --- | --- | --- |
| N-O | [OH] + [NH]c1cnc2[nH]ccc2c1 | 48.3 |
| C-N | [NH]O + [c]1cnc2[nH]ccc2c1 | 83.6 |
| O-H | [O]Nc1cnc2[nH]ccc2c1 + [H] | 70.9 |
| N-H | O[N]c1cnc2[nH]ccc2c1 + [H] | 72.6 |
| C-H | ONc1[c]nc2[nH]ccc2c1 + [H] | 107.7 |
| N-H | ONc1cnc2c(c1)C=C[N]2 + [H] | 96.9 |
| C-H | ONc1cnc2[nH][c]cc2c1 + [H] | 119.1 |
| C-H | ONc1cnc2[nH]c[c]c2c1 + [H] | 119.5 |
| C-H | ONc1[c]c2cc[nH]c2nc1 + [H] | 113.6 |

## CC(CS)Cc1ccccc1

| bond | radicals formed | enthalpy of homolysis (kcal/mol) |
| --- | --- | --- |
| C-C | [CH3] + SC[CH]Cc1ccccc1 | 88.1 |
| C-C | C[CH]Cc1ccccc1 + [CH2]S | 83.4 |
| C-S | [CH2]C(C)Cc1ccccc1 + [SH] | 75.7 |
| C-C | C[CH]CS + [CH2]c1ccccc1 | 75.9 |
| C-C | [CH2]C(C)CS + [c]1ccccc1 | 104.0 |
| C-H | [CH2]C(CS)Cc1ccccc1 + [H] | 102.3 |
| C-H | C[C](CS)Cc1ccccc1 + [H] | 95.5 |
| C-H | CC([CH]S)Cc1ccccc1 + [H] | 94.5 |
| S-H | CC(C[S])Cc1ccccc1 + [H] | 86.6 |
| C-H | CC([CH]c1ccccc1)CS + [H] | 88.9 |
| C-H | CC(CS)Cc1[c]cccc1 + [H] | 112.2 |
| C-H | CC(CS)Cc1c[c]ccc1 + [H] | 112.5 |
| C-H | CC(CS)Cc1cc[c]cc1 + [H] | 112.9 |